# Bond strengths, calculated (gas phase, 298.15 K, ±2 kJ/mol)

## C=CCOC(=O)NCN(C)C

bond: radicals formed, bond dissociation enthalpy (kJ/mol)
C-C: [CH]=C (vinyl radical) + [CH2]OC(=O)NCN(C)C, 415
C-O: [CH2]C=C (allyl radical) + CN(C)CNC([O])=O, 308
C-O: C=CC[O] + CN(C)CN[C]=O, 414
C-N: C=CCO[C]=O + CN(C)C[NH], 428
C-N: C=CCOC([NH])=O + [CH2]N(C)C, 381
C-N: [CH2]NC(=O)OCC=C + C[N]C, 320
C-N: C=CCOC(=O)NC[N]C + [CH3] (methyl radical), 336
C-H: [CH]=CCOC(=O)NCN(C)C + [H] (hydrogen atom), 466
C-H: C=[C]COC(=O)NCN(C)C + [H] (hydrogen atom), 459
C-H: C=C[CH]OC(=O)NCN(C)C + [H] (hydrogen atom), 345
N-H: C=CCOC(=O)[N]CN(C)C + [H] (hydrogen atom), 451
C-H: C=CCOC(=O)N[CH]N(C)C + [H] (hydrogen atom), 394
C-H: [CH2]N(C)CNC(=O)OCC=C + [H] (hydrogen atom), 385

## C=CCOC(=O)NCNC(C)=O

C-C: [CH]=C (vinyl radical) + [CH2]OC(=O)NCNC(C)=O, 416
C-O: [CH2]C=C (allyl radical) + CC(=O)NCNC([O])=O, 313
C-O: C=CC[O] + CC(=O)NCN[C]=O, 420
C-N: C=CCO[C]=O + CC(=O)NC[NH], 436
C-N: C=CCOC([NH])=O + [CH2]NC(C)=O, 395
C-N: [CH2]NC(=O)OCC=C + CC([NH])=O, 393
C-N: C=CCOC(=O)NC[NH] + C[C]=O (acetyl radical), 415
C-C: C=CCOC(=O)NCN[C]=O + [CH3] (methyl radical), 374
C-H: [CH]=CCOC(=O)NCNC(C)=O + [H] (hydrogen atom), 466
C-H: C=[C]COC(=O)NCNC(C)=O + [H] (hydrogen atom), 460
C-H: C=C[CH]OC(=O)NCNC(C)=O + [H] (hydrogen atom), 347
N-H: C=CCOC(=O)[N]CNC(C)=O + [H] (hydrogen atom), 466
C-H: C=CCOC(=O)N[CH]NC(C)=O + [H] (hydrogen atom), 392
N-H: C=CCOC(=O)NC[N]C(C)=O + [H] (hydrogen atom), 461
C-H: [CH2]C(=O)NCNC(=O)OCC=C + [H] (hydrogen atom), 412

## C=CCOC(=O)NCOC

C-C: [CH]=C (vinyl radical) + [CH2]OC(=O)NCOC, 417
C-O: [CH2]C=C (allyl radical) + COCNC([O])=O, 311
C-O: C=CC[O] + COCN[C]=O, 418
C-N: C=CCO[C]=O + COC[NH], 430
C-N: C=CCOC([NH])=O + [CH2]OC, 407
C-O: [CH2]NC(=O)OCC=C + C[O] (methoxy radical), 351
C-O: C=CCOC(=O)NC[O] + [CH3] (methyl radical), 356
C-H: [CH]=CCOC(=O)NCOC + [H] (hydrogen atom), 466
C-H: C=[C]COC(=O)NCOC + [H] (hydrogen atom), 461
C-H: C=C[CH]OC(=O)NCOC + [H] (hydrogen atom), 348
N-H: C=CCOC(=O)[N]COC + [H] (hydrogen atom), 459
C-H: C=CCOC(=O)N[CH]OC + [H] (hydrogen atom), 402
C-H: [CH2]OCNC(=O)OCC=C + [H] (hydrogen atom), 405

## C=CCOC(=O)NCS

C-C: [CH]=C (vinyl radical) + [CH2]OC(=O)NCS, 416
C-O: [CH2]C=C (allyl radical) + [O]C(=O)NCS, 314
C-O: C=CC[O] + O=[C]NCS, 421
C-N: C=CCO[C]=O + [NH]CS, 425
C-N: C=CCOC([NH])=O + [CH2]S, 380
C-S: [CH2]NC(=O)OCC=C + [SH] (sulfanyl radical), 291
C-H: [CH]=CCOC(=O)NCS + [H] (hydrogen atom), 467
C-H: C=[C]COC(=O)NCS + [H] (hydrogen atom), 459
C-H: C=C[CH]OC(=O)NCS + [H] (hydrogen atom), 347
N-H: C=CCOC(=O)[N]CS + [H] (hydrogen atom), 452
C-H: C=CCOC(=O)N[CH]S + [H] (hydrogen atom), 387
S-H: C=CCOC(=O)NC[S] + [H] (hydrogen atom), 370